# Calculated conformers (isolated molecules, atoms numbered as in the SMILES, hydrogens last, machine-learned potential, ±0.4 kJ/mol)

## C=C[C@@]1(O)CC[C@H](Oc2cccc(S(C)(=O)=O)c2C(F)F)C1

conformer: shape, energy above the lowest (kJ/mol)
1: C1-C2-C3-O4 3°; C2-C3-O4-H26 -155°; C6-C7-O8-C9 72°; C7-O8-C9-C10 4°; C12-C13-S14-C15 0°, 0.00
2: C1-C2-C3-O4 2°; C2-C3-O4-H26 175°; C6-C7-O8-C9 75°; C7-O8-C9-C10 4°; C12-C13-S14-C15 -120°, 3.99
3: C1-C2-C3-O4 138°; C2-C3-O4-H26 -156°; C6-C7-O8-C9 72°; C7-O8-C9-C10 4°; C12-C13-S14-C15 2°, 6.78
4: C1-C2-C3-O4 133°; C2-C3-O4-H26 172°; C6-C7-O8-C9 77°; C7-O8-C9-C10 -5°; C12-C13-S14-C15 -127°, 14.15
5: C1-C2-C3-O4 119°; C2-C3-O4-H26 58°; C6-C7-O8-C9 61°; C7-O8-C9-C10 24°; C12-C13-S14-C15 101°, 14.17

## C=C[C@@]1(O)CN(C(F)(F)F)[C@@]2(C)[C@@H](C)N[C@@H](C(=O)O)C[C@@H]21

1: C1-C2-C3-O4 -6°; C2-C3-O4-H25 -57°; C5-N6-C7-F8 -179°; N15-C16-C17-O18 132°; C16-C17-O19-H37 -179°; N6 on C11 equatorial; C12 on C11 axial; C14 on C13 axial; C17 on C16 axial; C3 on C21 equatorial, 0.00
2: C1-C2-C3-O4 10°; C2-C3-O4-H25 53°; C5-N6-C7-F8 -58°; N15-C16-C17-O18 -32°; C16-C17-O19-H37 175°; N6 on C11 equatorial; C12 on C11 axial; C14 on C13 axial; C17 on C16 axial; C3 on C21 equatorial, 4.28
3: C1-C2-C3-O4 -117°; C2-C3-O4-H25 48°; C5-N6-C7-F8 61°; N15-C16-C17-O18 -29°; C16-C17-O19-H37 175°; N6 on C11 equatorial; C12 on C11 axial; C14 on C13 axial; C17 on C16 axial; C3 on C21 equatorial, 11.07
4: C1-C2-C3-O4 9°; C2-C3-O4-H25 56°; C5-N6-C7-F8 178°; N15-C16-C17-O18 -16°; C16-C17-O19-H37 177°, 14.10
5: C1-C2-C3-O4 -5°; C2-C3-O4-H25 -58°; C5-N6-C7-F8 60°; N15-C16-C17-O18 154°; C16-C17-O19-H37 6°; hydrogen bond O19-H···N15 1.99 Å, 14.54

## C=C[C@@]1(O)CN(C(F)(F)F)[C@@]2(C)[C@H](C)N[C@@H](C(=O)O)C[C@@H]21

1: C1-C2-C3-O4 8°; C2-C3-O4-H25 56°; C5-N6-C7-F8 -61°; N15-C16-C17-O18 159°; C16-C17-O19-H37 5°; N6 on C11 equatorial; C12 on C11 axial; C14 on C13 equatorial; C17 on C16 axial; C3 on C21 equatorial; hydrogen bond O19-H···N15 1.91 Å, 0.00
2: C1-C2-C3-O4 9°; C2-C3-O4-H25 57°; C5-N6-C7-F8 58°; N15-C16-C17-O18 -10°; C16-C17-O19-H37 176°; N6 on C11 equatorial; C12 on C11 axial; C14 on C13 equatorial; C17 on C16 axial; C3 on C21 equatorial, 5.54
3: C1-C2-C3-O4 7°; C2-C3-O4-H25 56°; C5-N6-C7-F8 -60°; N15-C16-C17-O18 142°; C16-C17-O19-H37 -178°; N6 on C11 equatorial; C12 on C11 axial; C14 on C13 equatorial; C17 on C16 axial; C3 on C21 equatorial, 6.29
4: C1-C2-C3-O4 132°; C2-C3-O4-H25 -56°; C5-N6-C7-F8 59°; N15-C16-C17-O18 145°; C16-C17-O19-H37 -178°; N6 on C11 equatorial; C12 on C11 axial; C14 on C13 equatorial; C17 on C16 axial; C3 on C21 equatorial, 9.34

## C=C[C@@]1(O)CN(C(F)(F)F)[C@]2(C)[C@@H](C)N[C@@H](C(=O)O)C[C@@H]21

1: C1-C2-C3-O4 -9°; C2-C3-O4-H25 -50°; C5-N6-C7-F8 69°; N15-C16-C17-O18 -19°; C16-C17-O19-H37 177°; N6 on C11 equatorial; C12 on C11 axial; C14 on C13 equatorial; C17 on C16 equatorial; C3 on C21 axial, 0.00
2: C1-C2-C3-O4 -2°; C2-C3-O4-H25 155°; C5-N6-C7-F8 -53°; N15-C16-C17-O18 134°; C16-C17-O19-H37 -179°; N6 on C11 equatorial; C12 on C11 axial; C14 on C13 equatorial; C17 on C16 equatorial; C3 on C21 axial, 0.56
3: C1-C2-C3-O4 -119°; C2-C3-O4-H25 51°; C5-N6-C7-F8 -52°; N15-C16-C17-O18 155°; C16-C17-O19-H37 5°; N6 on C11 equatorial; C12 on C11 axial; C14 on C13 equatorial; C17 on C16 equatorial; C3 on C21 axial; hydrogen bond O19-H···N15 1.99 Å, 2.88
4: C1-C2-C3-O4 128°; C2-C3-O4-H25 -47°; C5-N6-C7-F8 -49°; N15-C16-C17-O18 136°; C16-C17-O19-H37 -179°; N6 on C11 equatorial; C12 on C11 axial; C14 on C13 equatorial; C17 on C16 equatorial; C3 on C21 axial, 6.15
5: C1-C2-C3-O4 126°; C2-C3-O4-H25 -40°; C5-N6-C7-F8 68°; N15-C16-C17-O18 155°; C16-C17-O19-H37 4°; N6 on C11 equatorial; C12 on C11 axial; C14 on C13 equatorial; C17 on C16 equatorial; C3 on C21 axial; hydrogen bond O19-H···N15 1.99 Å, 7.16

## C=C[C@@]1(O)CNC[C@@H]1Cc1n[nH]nc1B(O)O

1: C1-C2-C3-O4 -8°; C2-C3-O4-H21 -57°; C7-C8-C9-C10 -174°; C8-C9-C10-N11 98°; N13-C14-B15-O16 -178°; hydrogen bond O4-H···N11 2.13 Å, 0.00
2: C1-C2-C3-O4 141°; C2-C3-O4-H21 -59°; C7-C8-C9-C10 -175°; C8-C9-C10-N11 91°; N13-C14-B15-O16 3°; hydrogen bond O4-H···N11 2.08 Å, 1.00
3: C1-C2-C3-O4 8°; C2-C3-O4-H21 57°; C7-C8-C9-C10 66°; C8-C9-C10-N11 75°; N13-C14-B15-O16 -178°, 9.34
4: C1-C2-C3-O4 1°; C2-C3-O4-H21 57°; C7-C8-C9-C10 177°; C8-C9-C10-N11 -54°; N13-C14-B15-O16 5°, 10.82
5: C1-C2-C3-O4 -7°; C2-C3-O4-H21 -60°; C7-C8-C9-C10 -174°; C8-C9-C10-N11 97°; N13-C14-B15-O16 -178°; hydrogen bond O4-H···N11 2.09 Å, 20.61

## C=C[C@@]1(O)OC[C@@](Cl)(OCCB(O)O)[C@H](/N=N/[C@H]2CCCCN2)O1

1: C1-C2-C3-O4 11°; C2-C3-O4-H28 -139°; C6-C7-O9-C10 177°; C7-O9-C10-C11 -164°; O9-C10-C11-B12 61°; hydrogen bond O14-H···O9 2.05 Å, 0.00
2: C1-C2-C3-O4 99°; C2-C3-O4-H28 174°; C6-C7-O9-C10 -160°; C7-O9-C10-C11 -150°; O9-C10-C11-B12 68°; hydrogen bond O14-H···N23 2.06 Å, 2.59
3: C1-C2-C3-O4 -128°; C2-C3-O4-H28 54°; C6-C7-O9-C10 -58°; C7-O9-C10-C11 -165°; O9-C10-C11-B12 178°, 19.83
4: C1-C2-C3-O4 117°; C2-C3-O4-H28 -67°; C6-C7-O9-C10 -72°; C7-O9-C10-C11 -113°; O9-C10-C11-B12 -50°; hydrogen bond O14-H···N17 2.11 Å, 20.96
5: C1-C2-C3-O4 117°; C2-C3-O4-H28 -72°; C6-C7-O9-C10 174°; C7-O9-C10-C11 93°; O9-C10-C11-B12 45°, 30.15